Vibrations, computed (isolated molecules, harmonic)

CC[C@H](N)COC, C5H13NO

Harmonic vibrations (cm^-1): 76, 108, 127, 151, 232, 247, 293, 314, 354, 398, 478, 546, 781, 877, 886, 963, 984, 1022, 1048, 1082, 1156, 1163, 1189, 1200, 1239, 1245, 1290, 1305, 1324, 1394, 1406, 1416, 1453, 1481, 1486, 1500, 1506, 1508, 1519, 1522, 1655, 2960, 2979, 2996, 3024, 3031, 3036, 3051, 3076, 3110, 3118, 3139, 3508, 3592
Zero-point energy: 481.8 kJ/mol
Entropy at 298.15 K (vibrations below 60 cm^-1 counted as 60): 385.0 J/(mol K)
Rotational constants (GHz): 6.935, 1.189, 1.077

CC[C@H](N)CS(C)(=O)=O, C5H13NO2S

Harmonic vibrations (cm^-1): 44, 73, 128, 140, 202, 232, 250, 255, 290, 341, 348, 376, 462, 470, 515, 544, 747, 776, 789, 858, 885, 937, 969, 982, 996, 1037, 1078, 1108, 1160, 1186, 1196, 1262, 1287, 1313, 1352, 1357, 1366, 1398, 1416, 1432, 1444, 1463, 1464, 1486, 1506, 1520, 1670, 2973, 3031, 3038, 3059, 3062, 3076, 3113, 3121, 3129, 3167, 3176, 3502, 3587
Zero-point energy: 497.3 kJ/mol
Entropy at 298.15 K (vibrations below 60 cm^-1 counted as 60): 427.0 J/(mol K)
Rotational constants (GHz): 2.991, 0.732, 0.693

CC[C@H](N)Cc1ccc(C(F)(F)F)cc1, C11H14F3N

Harmonic vibrations (cm^-1): 8, 41, 44, 55, 107, 121, 178, 213, 229, 238, 293, 313, 349, 375, 399, 412, 419, 467, 482, 537, 584, 607, 641, 646, 750, 769, 779, 834, 840, 857, 863, 891, 940, 978, 987, 994, 1033, 1038, 1078, 1091, 1100, 1134, 1175, 1177, 1203, 1205, 1212, 1236, 1268, 1295, 1314, 1337, 1349, 1359, 1365, 1397, 1416, 1428, 1449, 1480, 1489, 1507, 1519, 1559, 1628, 1661, 1668, 2940, 3031, 3035, 3042, 3075, 3095, 3110, 3118, 3176, 3186, 3206, 3212, 3501, 3585
Zero-point energy: 620.4 kJ/mol
Entropy at 298.15 K (vibrations below 60 cm^-1 counted as 60): 508.0 J/(mol K)
Rotational constants (GHz): 1.751, 0.219, 0.217

CC[C@H](N)O, C3H9NO

Harmonic vibrations (cm^-1): 110, 226, 247, 264, 329, 436, 466, 538, 784, 832, 869, 973, 1050, 1070, 1118, 1136, 1227, 1260, 1325, 1367, 1395, 1418, 1476, 1487, 1506, 1519, 1663, 3025, 3041, 3044, 3100, 3114, 3140, 3506, 3596, 3844
Zero-point energy: 332.0 kJ/mol
Entropy at 298.15 K (vibrations below 60 cm^-1 counted as 60): 325.4 J/(mol K)
Rotational constants (GHz): 8.385, 3.586, 2.775

CC[C@H](N)[S@](C)=O, C4H11NOS

Harmonic vibrations (cm^-1): 68, 96, 176, 198, 219, 250, 274, 297, 322, 382, 442, 526, 677, 704, 794, 871, 898, 944, 953, 1019, 1053, 1087, 1094, 1177, 1193, 1254, 1325, 1345, 1369, 1410, 1416, 1452, 1476, 1494, 1503, 1518, 1667, 3036, 3041, 3042, 3059, 3083, 3114, 3141, 3145, 3157, 3467, 3584
Zero-point energy: 405.6 kJ/mol
Entropy at 298.15 K (vibrations below 60 cm^-1 counted as 60): 390.3 J/(mol K)
Rotational constants (GHz): 3.936, 1.321, 1.257

CCC[C@H](N)CF, C5H12FN

Harmonic vibrations (cm^-1): 84, 89, 140, 156, 247, 281, 302, 329, 380, 474, 559, 749, 851, 890, 902, 921, 1015, 1019, 1066, 1070, 1117, 1170, 1194, 1242, 1279, 1290, 1298, 1340, 1365, 1404, 1414, 1418, 1454, 1481, 1501, 1506, 1508, 1515, 1661, 2966, 3017, 3028, 3036, 3058, 3060, 3078, 3111, 3118, 3123, 3512, 3594
Zero-point energy: 450.9 kJ/mol
Entropy at 298.15 K (vibrations below 60 cm^-1 counted as 60): 379.8 J/(mol K)
Rotational constants (GHz): 6.727, 1.096, 0.995